**Tautomeric equilibria, calculated (isolated molecules, 298.15 K, ±0.4 kcal/mol)**

| tautomer A | tautomer B | ΔH (A to B) (kcal/mol) | ΔG (A to B) (kcal/mol) | B at equilibrium (%) |
| --- | --- | --- | --- | --- |
| N#CC1NC(=O)NC1=O | N#Cc1[nH]c(=O)[nH]c1O | 12.7 | 12.2 | <1 |
| N#CC1NC(=O)NC1=O | N#CC1NC(=O)N=C1O | 15.5 | 15.7 | <1 |
| N#CC1NC(=O)NC1=O | N#CC1NC(O)=NC1=O | 16.4 | 16.6 | <1 |
| N#CC1NC(=O)NC1=O | N#Cc1[nH]c(O)nc1O | 16.7 | 16.8 | <1 |
| C#CCC(=O)NCCO | C#CC=C(O)NCCO | 17.5 | 17.2 | <1 |
| C#CCC(=O)NCCO | C#CCC(O)=NCCO | 15.6 | 15.5 | <1 |
| CC#Cc1ncn[nH]1 | CC#Cc1nc[nH]n1 | 1.2 | 1.3 | 11 |
| CC#Cc1ncn[nH]1 | CC#Cc1nnc[nH]1 | 5.7 | 5.7 | <1 |
| CC(=O)C=CCOO | C=C(O)C=CCOO | 9.9 | 10.9 | <1 |
| CCc1nccc(S)n1 | CCc1nccc(=S)[nH]1 | -0.5 | -0.1 | 55 |
| CCc1nccc(S)n1 | CCC1=NC(=S)CC=N1 | 25.9 | 25.8 | <1 |
| CCc1nccc(S)n1 | CC=C1N=CCC(=S)N1 | 17.1 | 16.9 | <1 |
| CCc1nccc(S)n1 | CC=C1N=CC=C(S)N1 | 25.7 | 24.9 | <1 |
| CC(=O)SCO | C=C(O)SCO | 20.0 | 20.7 | <1 |
| ON=Cc1cnnnc1 | O=NCc1cnnnc1 | 18.4 | 17.9 | <1 |
| ON=Cc1cnnnc1 | ON=C=C1C=NNN=C1 | 23.4 | 23.1 | <1 |
| ON=Cc1cnnnc1 | O=NC=C1C=NNN=C1 | 14.1 | 14.5 | <1 |
| CCOC(=O)NCC=O | CCOC(=O)NC=CO | 4.9 | 5.7 | <1 |
| CCOC(=O)NCC=O | CCOC(O)=NCC=O | 19.6 | 20.1 | <1 |
| CCOC(=O)NCC=O | CCOC(O)=NC=CO | 21.1 | 21.8 | <1 |